# Conformers (computed, isolated molecules, atoms numbered as in the SMILES, hydrogens last, ±0.004 eV)

## CC[C@@H]1O[C@@H]1Cc1ccccc1

conformer  shape                                                  relative energy (eV)
1          C1-C2-C3-O4 -73°; O4-C5-C6-C7 -168°; C5-C6-C7-C8 -88°  0.000
2          C1-C2-C3-O4 -74°; O4-C5-C6-C7 -163°; C5-C6-C7-C8 -80°  0.001
3          C1-C2-C3-O4 171°; O4-C5-C6-C7 -161°; C5-C6-C7-C8 107°  0.003
4          C1-C2-C3-O4 161°; O4-C5-C6-C7 78°; C5-C6-C7-C8 -72°    0.013

## CC[C@@H]1O[C@H]1Cc1ccccc1

conformer  shape                                                 relative energy (eV)
1          C1-C2-C3-O4 161°; O4-C5-C6-C7 160°; C5-C6-C7-C8 87°   0.000
2          C1-C2-C3-O4 -74°; O4-C5-C6-C7 165°; C5-C6-C7-C8 -86°  0.002
3          C1-C2-C3-O4 -74°; O4-C5-C6-C7 163°; C5-C6-C7-C8 87°   0.002
4          C1-C2-C3-O4 -75°; O4-C5-C6-C7 -79°; C5-C6-C7-C8 65°   0.003
5          C1-C2-C3-O4 49°; O4-C5-C6-C7 163°; C5-C6-C7-C8 -88°   0.026

## CC[C@@H]1O[C@H]1O

conformer  shape                                relative energy (eV)
1          C1-C2-C3-O4 -73°; O4-C5-O6-H14 37°   0.000
2          C1-C2-C3-O4 165°; O4-C5-O6-H14 38°   0.013
3          C1-C2-C3-O4 -73°; O4-C5-O6-H14 -82°  0.016
4          C1-C2-C3-O4 49°; O4-C5-O6-H14 40°    0.023
5          C1-C2-C3-O4 165°; O4-C5-O6-H14 -81°  0.028

## CC[C@@H]1O[C@@H]1P(C)C

conformer  shape                               relative energy (eV)
1          C1-C2-C3-O4 159°; O4-C5-P6-C7 180°  0.000
2          C1-C2-C3-O4 -75°; O4-C5-P6-C7 180°  0.006
3          C1-C2-C3-O4 163°; O4-C5-P6-C7 121°  0.073